**Computed electron affinities of radicals (gas phase, 298.15 K, ±0.02 eV)**

| radical | anion | electron affinity (eV) |
| --- | --- | --- |
| [O]C(=O)c1ccon1 | O=C([O-])c1ccon1 | 3.916 |